# Reaction energies (calculated, gas phase, 298.15 K, from a machine-learned potential, ±0.6 kcal/mol)

| reaction | type | reaction enthalpy (kcal/mol) | Gibbs energy of reaction (kcal/mol) |
| --- | --- | --- | --- |
| Oc1cnc(F)nc1 + chlorine, ClCl ⇌ Oc1cnc(F)nc1Cl + hydrogen chloride, Cl | chlorination of the aromatic ring | -31.7 | -31.0 |
| Oc1cnc(F)nc1 + nitric acid, O[N+](=O)[O-] ⇌ O=[N+]([O-])c1nc(F)ncc1O + water, O | nitration of the aromatic ring with nitric acid | -29.0 | -27.1 |